Vibrations, computed (isolated molecules, harmonic)

OB(O)C=S, CH3BO2S

Frequencies (harmonic, cm-1): 104, 197, 361, 484, 500, 617, 669, 777, 841, 1022, 1056, 1081, 1252, 1396, 1482, 3113, 3760, 3853
Zero-point energy: 1.399 eV
Entropy at 298.15 K (vibrations below 60 cm^-1 counted as 60): 315.1 J/(mol K)
Rotational constants (GHz): 9.793, 2.354, 1.898

OC=S, CH2OS

Frequencies (harmonic, cm-1): 466, 680, 957, 964, 1231, 1299, 1463, 3162, 3715
Zero-point energy: 0.864 eV
Entropy at 298.15 K (vibrations below 60 cm^-1 counted as 60): 259.9 J/(mol K)
Rotational constants (GHz): 64.680, 6.356, 5.787

OCCC=S, C3H6OS

Frequencies (harmonic, cm-1): 50, 127, 245, 281, 373, 485, 786, 840, 915, 1020, 1077, 1103, 1152, 1198, 1247, 1300, 1341, 1412, 1449, 1470, 1532, 3017, 3037, 3063, 3113, 3128, 3861
Zero-point energy: 2.394 eV
Entropy at 298.15 K (vibrations below 60 cm^-1 counted as 60): 332.6 J/(mol K)
Rotational constants (GHz): 12.374, 1.757, 1.670

S=COc1ccccc1, C7H6OS

Frequencies (harmonic, cm-1): 30, 91, 204, 243, 416, 453, 460, 490, 623, 652, 702, 775, 801, 841, 918, 924, 982, 1004, 1006, 1021, 1043, 1093, 1173, 1175, 1199, 1258, 1322, 1346, 1404, 1491, 1528, 1644, 1649, 3151, 3189, 3197, 3206, 3213, 3217
Zero-point energy: 3.046 eV
Entropy at 298.15 K (vibrations below 60 cm^-1 counted as 60): 367.5 J/(mol K)
Rotational constants (GHz): 2.956, 0.903, 0.893